Relaxed molecules, calculated positions (Å). Atoms in no particular order

C1: at (-0.865, 1.686, -0.721)
C2: at (-0.214, -1.507, -0.342)
O3: at (-1.845, 0.026, 0.501)
H4: at (3.903, 1.191, 1.832)
C5: at (1.005, -0.559, 1.647)
H6: at (0.090, -2.015, -1.257)
C7: at (2.059, 0.152, 2.207)
C8: at (3.083, 0.636, 1.398)
H9: at (3.842, 0.765, -0.606)
C10: at (0.956, -0.799, 0.273)
H11: at (-1.836, 1.932, 1.231)
H12: at (1.961, -0.493, -1.595)
O13: at (-0.903, 0.510, -1.519)
H14: at (2.084, 0.328, 3.273)
C15: at (3.047, 0.397, 0.028)
H16: at (-0.613, -2.258, 0.342)
H17: at (-1.048, 2.540, -1.369)
H18: at (0.104, 1.788, -0.228)
C19: at (1.992, -0.318, -0.527)
H20: at (-2.119, -1.627, -2.400)
H21: at (-2.949, 1.665, -0.138)
C22: at (-1.968, 1.423, 0.279)
C23: at (-2.475, -1.273, -1.434)
H24: at (-2.827, -2.121, -0.849)
H25: at (0.204, -0.926, 2.274)
C26: at (-1.361, -0.558, -0.699)
H27: at (-3.302, -0.584, -1.596)

Bonds of each atom but hydrogen, with their lengths:
C1: O13 1.422, H17 1.088, H18 1.092, C22 1.512
C2: H6 1.090, C10 1.499, H16 1.091, C26 1.531
O3: C22 1.420, C26 1.420
C5: C7 1.389, C10 1.396, H25 1.081
C7: C5 1.389, C8 1.392, H14 1.081
C8: H4 1.081, C7 1.392, C15 1.391
C10: C2 1.499, C5 1.396, C19 1.395
O13: C1 1.422, C26 1.422
C15: C8 1.391, H9 1.081, C19 1.390
C19: C10 1.395, H12 1.083, C15 1.390
C22: C1 1.512, O3 1.420, H11 1.088, H21 1.093
C23: H20 1.089, H24 1.089, C26 1.514, H27 1.089
C26: C2 1.531, O3 1.420, O13 1.422, C23 1.514

Aromatic bonds: C5:C7, C5:C10, C7:C8, C8:C15, C10:C19, C15:C19

SMILES: CC1(Cc2ccccc2)OCCO1

Atoms in the order of the SMILES: C23, C26, C2, C10, C19, C15, C8, C7, C5, O3, C22, C1, O13

H1: at (0.500, 1.533, 0.829)
C2: at (0.608, 0.400, -1.000)
H3: at (0.583, 0.496, -2.080)
O4: at (1.626, -0.509, -0.548)
C5: at (-1.729, -0.989, 0.949)
C6: at (0.443, 1.683, -0.246)
C7: at (-0.272, -1.125, 0.927)
H8: at (-0.013, -1.693, -1.176)
N9: at (-2.878, -0.868, 0.935)
H10: at (-0.006, -2.120, 1.284)
H11: at (1.228, 2.382, -0.529)
H12: at (-0.520, 2.133, -0.486)
H13: at (0.166, -0.403, 1.611)
C14: at (0.265, -0.919, -0.469)

Bonds of each atom but hydrogen, with their lengths:
C2: H3 1.085, O4 1.438, C6 1.497, C14 1.463
O4: C2 1.438, C14 1.424
C5: C7 1.463, N9 1.155
C6: H1 1.087, C2 1.497, H11 1.089, H12 1.090
C7: C5 1.463, H10 1.090, H13 1.087, C14 1.510
N9: C5 1.155
C14: C2 1.463, O4 1.424, C7 1.510, H8 1.085

Triple bond: C5#N9

SMILES: C[C@H]1O[C@H]1CC#N

Atoms in the order of the SMILES: C6, C2, O4, C14, C7, C5, N9